## Heats of reaction (computed, isolated molecules, 298.15 K, from a machine-learned potential, ±0.8 kcal/mol)

{"reaction": "C#Cc1cc(-c2ccccc2)no1 + C (methane) → C#C (acetylene) + Cc1cc(-c2ccccc2)no1", "reaction_enthalpy_kcal_per_mol": 3.1, "gibbs_energy_of_reaction_kcal_per_mol": 2.7}
{"reaction": "C#Cc1cc(-c2ccccc2)no1 + O[N+](=O)[O-] (nitric acid) → C#Cc1onc(-c2ccccc2)c1[N+](=O)[O-] + O (water)", "reaction_enthalpy_kcal_per_mol": -19.8, "gibbs_energy_of_reaction_kcal_per_mol": -18.4}
{"reaction": "C#Cc1cc(-c2ccccc2)no1 + ClCl (chlorine) → C#Cc1onc(-c2ccccc2)c1Cl + Cl (hydrogen chloride)", "reaction_enthalpy_kcal_per_mol": -24.0, "gibbs_energy_of_reaction_kcal_per_mol": -23.5}
{"reaction": "C#Cc1cc(-c2ccccc2)no1 + [H][H] (hydrogen) → C=Cc1cc(-c2ccccc2)no1", "reaction_enthalpy_kcal_per_mol": -45.0, "gibbs_energy_of_reaction_kcal_per_mol": -36.1}